Conformers of C=CCc1c(C)ncnc1C(=O)O[C@H]1[C@H](C)CCN1C(F)(F)F, computed (isolated molecules, atoms numbered as in the SMILES, hydrogens last, from a machine-learned potential, ±0.4 kJ/mol):

| conformer | shape | ΔE (kJ/mol) |
| --- | --- | --- |
| 1 | C1-C2-C3-C4 0°; C2-C3-C4-C5 -101°; N9-C10-C11-O12 -129°; C10-C11-O13-C14 178°; C11-O13-C14-C15 82° | 0.0 |
| 2 | C1-C2-C3-C4 -120°; C2-C3-C4-C5 86°; N9-C10-C11-O12 -136°; C10-C11-O13-C14 -177°; C11-O13-C14-C15 85° | 0.8 |
| 3 | C1-C2-C3-C4 0°; C2-C3-C4-C5 -101°; N9-C10-C11-O12 -127°; C10-C11-O13-C14 178°; C11-O13-C14-C15 85° | 1.3 |
| 4 | C1-C2-C3-C4 122°; C2-C3-C4-C5 -89°; N9-C10-C11-O12 -121°; C10-C11-O13-C14 179°; C11-O13-C14-C15 86° | 5.5 |
| 5 | C1-C2-C3-C4 -1°; C2-C3-C4-C5 -83°; N9-C10-C11-O12 -117°; C10-C11-O13-C14 -175°; C11-O13-C14-C15 150° | 5.5 |